## Computed bond lengths and angles of Cc1nc(/C=N\O)co1 (isolated molecules, atoms numbered as in the SMILES, hydrogens last)

| bond | length (Å) |
| --- | --- |
| C1-C2 | 1.480 |
| C2:N3 | 1.289 |
| N3:C4 | 1.399 |
| C4-C5 | 1.448 |
| C5=N6 | 1.281 |
| N6-O7 | 1.400 |
| C4:C8 | 1.358 |
| C8:O9 | 1.363 |
| O9:C2 | 1.359 |

| angle | value (degrees) |
| --- | --- |
| C1-C2-N3 | 128.7 |
| C1-C2-O9 | 117.4 |
| N3-C2-O9 | 114.0 |
| C2-N3-C4 | 104.8 |
| N3-C4-C5 | 119.2 |
| N3-C4-C8 | 108.5 |
| C5-C4-C8 | 132.3 |
| C4-C5-N6 | 128.4 |
| C5-N6-O7 | 111.1 |
| C4-C8-O9 | 107.9 |
| C8-O9-C2 | 104.9 |